Isomers of C16H27N3O2S (calculated, gas phase, 298.15 K, ±0.014 eV)

isomer: relative enthalpy (eV)
CO[C@]1(C)CC[C@H]2CC[C@H](N(C)c3cc(CN)cs3)[C@]21NO: 0.000
CO[C@]1(C)CC[C@H]2CC[C@@H](N(C)c3cc(CN)cs3)[C@]21NO: 0.124
CO[C@]1(C)CC[C@H]2CC[C@@H](N(C)c3cc(CN)cs3)[C@@]21NO: 0.331
CO[C@]1(C)CC[C@H]2CC[C@H](N(C)c3cc(CN)cs3)[C@@]21NO: 0.367